Proton affinities of COC(=O)COC(=O)CCl (calculated, isolated molecules, 298.15 K, from a machine-learned potential, ±0.5 kcal/mol)

{"ion_formed": "COC(=[OH+])COC(=O)CCl", "atom": "O", "proton_affinity_kcal_per_mol": 198.9}
{"ion_formed": "COC(=O)COC(=[OH+])CCl", "atom": "O", "proton_affinity_kcal_per_mol": 196.7}